# Vibrations, computed (isolated molecules, harmonic)

## O=CC/C=C/c1cccc(C2CC2)c1, C13H14O

Frequencies (harmonic, cm-1): 17, 43, 60, 80, 89, 111, 156, 193, 262, 300, 343, 357, 387, 435, 469, 508, 540, 607, 633, 705, 737, 793, 795, 831, 844, 854, 888, 896, 915, 938, 940, 981, 989, 997, 1014, 1052, 1070, 1075, 1083, 1108, 1113, 1133, 1189, 1192, 1207, 1212, 1229, 1260, 1288, 1320, 1328, 1350, 1354, 1414, 1419, 1465, 1471, 1476, 1511, 1537, 1634, 1652, 1700, 1781, 2924, 3042, 3112, 3134, 3144, 3147, 3158, 3162, 3171, 3176, 3190, 3204, 3231, 3244
Zero-point energy: 6.346 eV
Entropy at 298.15 K (vibrations below 60 cm^-1 counted as 60): 487.8 J/(mol K)
Rotational constants (GHz): 1.569, 0.263, 0.234

## C=C/C=C(/Br)C(=O)C(=C)C, C8H9BrO

Frequencies (harmonic, cm-1): 26, 57, 106, 123, 142, 163, 182, 214, 305, 325, 338, 350, 406, 542, 571, 631, 666, 691, 804, 898, 909, 937, 946, 959, 967, 1014, 1018, 1073, 1113, 1207, 1311, 1327, 1368, 1416, 1450, 1458, 1481, 1499, 1626, 1679, 1683, 1713, 3049, 3118, 3141, 3150, 3152, 3169, 3188, 3244, 3248
Zero-point energy: 3.977 eV
Entropy at 298.15 K (vibrations below 60 cm^-1 counted as 60): 449.6 J/(mol K)
Rotational constants (GHz): 0.879, 0.821, 0.501

## C=C/C=C(\Br)C(=O)C(=C)C, C8H9BrO

Frequencies (harmonic, cm-1): 31, 56, 110, 121, 151, 159, 170, 241, 311, 326, 348, 360, 411, 510, 617, 620, 667, 678, 807, 854, 915, 946, 954, 962, 972, 1021, 1023, 1074, 1153, 1207, 1287, 1321, 1356, 1414, 1450, 1453, 1482, 1501, 1624, 1671, 1683, 1712, 3047, 3116, 3142, 3150, 3151, 3158, 3188, 3243, 3248
Zero-point energy: 3.978 eV
Entropy at 298.15 K (vibrations below 60 cm^-1 counted as 60): 447.9 J/(mol K)
Rotational constants (GHz): 1.261, 0.657, 0.485

## C=CCNCOC, C5H11NO

Frequencies (harmonic, cm-1): 45, 89, 99, 166, 229, 261, 339, 390, 452, 552, 648, 766, 918, 943, 957, 972, 996, 1024, 1128, 1149, 1168, 1190, 1202, 1240, 1279, 1310, 1314, 1384, 1422, 1458, 1479, 1501, 1504, 1514, 1522, 1524, 1695, 2990, 3006, 3021, 3043, 3051, 3076, 3138, 3141, 3159, 3236, 3551
Zero-point energy: 4.354 eV
Entropy at 298.15 K (vibrations below 60 cm^-1 counted as 60): 379.7 J/(mol K)
Rotational constants (GHz): 4.169, 1.573, 1.282

## O=C(O)c1cccc(NCc2ccccc2)c1, C14H13NO2

Frequencies (harmonic, cm-1): 26, 27, 42, 57, 136, 149, 177, 187, 270, 275, 305, 390, 410, 428, 439, 463, 476, 533, 540, 569, 617, 626, 639, 672, 698, 709, 737, 752, 768, 812, 818, 863, 895, 902, 919, 925, 991, 992, 1006, 1010, 1018, 1022, 1048, 1092, 1115, 1119, 1128, 1172, 1188, 1194, 1206, 1230, 1272, 1290, 1314, 1344, 1350, 1362, 1387, 1400, 1450, 1487, 1490, 1528, 1532, 1546, 1634, 1637, 1654, 1662, 1794, 2988, 3074, 3164, 3182, 3186, 3190, 3191, 3199, 3208, 3209, 3229, 3629, 3780
Zero-point energy: 6.580 eV
Entropy at 298.15 K (vibrations below 60 cm^-1 counted as 60): 501.9 J/(mol K)
Rotational constants (GHz): 1.299, 0.200, 0.193

## CO[C@@H]1CCC=C[C@@H]1C(F)(F)F, C8H11F3O

Frequencies (harmonic, cm-1): 42, 67, 90, 140, 159, 196, 242, 280, 307, 340, 363, 381, 457, 532, 580, 593, 620, 667, 731, 787, 833, 872, 917, 956, 977, 994, 1013, 1050, 1089, 1111, 1149, 1153, 1186, 1194, 1197, 1214, 1248, 1265, 1318, 1341, 1344, 1377, 1381, 1396, 1408, 1441, 1474, 1484, 1493, 1508, 1516, 1711, 3002, 3011, 3034, 3036, 3044, 3061, 3078, 3096, 3144, 3166, 3188
Zero-point energy: 5.024 eV
Entropy at 298.15 K (vibrations below 60 cm^-1 counted as 60): 440.0 J/(mol K)
Rotational constants (GHz): 1.354, 0.813, 0.619